Calculated conformers (gas phase, atoms numbered as in the SMILES, hydrogens last, from a machine-learned potential, ±0.004 eV)

**COc1c(S)c(C(=O)OC#N)c(N)c2nc(O)nnc12**

conformer: shape | ΔE (eV)
1: C1-O2-C3-C4 -104°; C3-C4-S5-H24 -11°; C4-C6-C7-O8 -168°; C6-C7-O9-C10 -179°; C6-C12-N13-H25 178°; hydrogen bond N13-H···O8 1.92 Å | 0.000
2: C1-O2-C3-C4 -105°; C3-C4-S5-H24 -11°; C4-C6-C7-O8 -168°; C6-C7-O9-C10 -179°; C6-C12-N13-H25 -6°; hydrogen bond N13-H···O8 1.92 Å | 0.072

**C=Cc1cc2ccc(C(N)=O)cc2o1**

1: C1-C2-C3-C4 180°; C7-C8-C9-N10 -20°; C8-C9-N10-H21 -171° | 0.000
2: C1-C2-C3-C4 -180°; C7-C8-C9-N10 161°; C8-C9-N10-H21 -24° | 0.006
3: C1-C2-C3-C4 1°; C7-C8-C9-N10 -20°; C8-C9-N10-H21 -171° | 0.071
4: C1-C2-C3-C4 0°; C7-C8-C9-N10 162°; C8-C9-N10-H21 -172° | 0.076

**CC(C)(C)[C@H]1CCc2ccccc2SC1**

conformer: shape; ΔE (eV)
1: C1-C2-C5-C6 172°; 0.000
2: C1-C2-C5-C6 49°; 0.014
3: C1-C2-C5-C6 -73°; 0.118
4: C1-C2-C5-C6 -48°; 0.145